Computed tautomeric equilibria (isolated molecules, 298.15 K, machine-learned potential, ±0.5 kcal/mol):

tautomer A: tautomer B, ΔH (A to B) (kcal/mol), ΔG (A to B) (kcal/mol), B at equilibrium (%)
- OCCC=C1C=CC=C(O)C1: OCCCc1cccc(O)c1, -27.7, -27.3, >99
- O=C1C=C(CCCO)C=CC1: OCCCc1cccc(O)c1, -17.1, -16.0, >99
- O=C1C=CCC(CCCO)=C1: OCCCc1cccc(O)c1, -15.7, -15.3, >99
- O=C1C=CC=C(CCCO)C1: OCCCc1cccc(O)c1, -17.2, -17.0, >99
- C#CC(N)=C(O)NC=C(O)O: C#CC(N)C(=O)NCC(=O)O, -37.5, -38.7, >99
- C#CC(N)=C(O)NCC(=O)O: C#CC(N)C(=O)NCC(=O)O, -14.3, -14.7, >99
- C#CC(=N)C(O)NCC(=O)O: C#CC(N)C(=O)NCC(=O)O, -19.1, -19.6, >99
- C#CC(N)C(O)=NCC(=O)O: C#CC(N)C(=O)NCC(=O)O, -12.1, -12.7, >99
- CC(C)COC(O)=C[N+](=O)[O-]: CC(C)COC(=O)C[N+](=O)[O-], -10.2, -11.5, >99
- CC(C)COC(O)=C=[N+]([O-])O: CC(C)COC(=O)C[N+](=O)[O-], -58.3, -58.4, >99
- CC(C)COC(=O)C=[N+]([O-])O: CC(C)COC(=O)C[N+](=O)[O-], -5.6, -6.9, >99
- [C-]#[N+]C=C(N)O: [C-]#[N+]CC(N)=O, -18.2, -18.6, >99
- [C-]#[N+]CC(=N)O: [C-]#[N+]CC(N)=O, -12.2, -12.7, >99
- O=C(O)C(=O)C(O)OCC(F)(F)F: O=C(O)C(O)C(=O)OCC(F)(F)F, -16.3, -16.4, >99
- O=C(OCC(F)(F)F)C(O)=C(O)O: O=C(O)C(O)C(=O)OCC(F)(F)F, -9.3, -9.6, >99
- O=C(O)C(O)=C(O)OCC(F)(F)F: O=C(O)C(O)C(=O)OCC(F)(F)F, -13.6, -13.9, >99
- O=C(OCC(F)(F)F)C(=O)C(O)O: O=C(O)C(O)C(=O)OCC(F)(F)F, -19.3, -18.3, >99
- OC(=CBr)Oc1ccccc1: O=C(CBr)Oc1ccccc1, -21.1, -21.3, >99
- C=C(O)CN=C(O)NCC(C)=O: CC(=O)CNC(=O)NCC(C)=O, -28.1, -29.1, >99
- C=C(O)CNC(=O)NCC(=C)O: CC(=O)CNC(=O)NCC(C)=O, -23.1, -25.6, >99
- C=C(O)CNC(=O)NCC(C)=O: CC(=O)CNC(=O)NCC(C)=O, -9.7, -10.8, >99
- C=C(O)CNC(=O)NC=C(C)O: CC(=O)CNC(=O)NCC(C)=O, -21.3, -23.5, >99
- FC(F)(F)OC=CCC=S: FC(F)(F)OC=CC=CS, -6.0, -6.0, >99